Enthalpies of homolysis, calculated (gas phase, 298.15 K, ±0.02 eV)

CCS(=O)(=O)NCS(C)(=O)=O

bond,radicals formed,enthalpy of homolysis (eV)
C-S,[CH2]NS(=O)(=O)CC + C[S](=O)=O,2.917
C-S,CCS(=O)(=O)NC[S](=O)=O + [CH3],3.143
N-S,CC[S](=O)=O + CS(=O)(=O)C[NH],3.277
C-S,[CH2]C + CS(=O)(=O)CN[S](=O)=O,3.352
C-N,CCS([NH])(=O)=O + [CH2]S(C)(=O)=O,3.954
C-C,[CH3] + [CH2]S(=O)(=O)NCS(C)(=O)=O,4.055
C-H,CCS(=O)(=O)N[CH]S(C)(=O)=O + [H],4.101
C-H,C[CH]S(=O)(=O)NCS(C)(=O)=O + [H],4.348
C-H,[CH2]CS(=O)(=O)NCS(C)(=O)=O + [H],4.423
N-H,CCS(=O)(=O)[N]CS(C)(=O)=O + [H],4.487
C-H,[CH2]S(=O)(=O)CNS(=O)(=O)CC + [H],4.562

CCS(=O)(=O)NCSC

bond,radicals formed,enthalpy of homolysis (eV)
C-S,[CH2]NS(=O)(=O)CC + C[S],2.997
N-S,CC[S](=O)=O + CSC[NH],3.241
C-S,[CH2]C + CSCN[S](=O)=O,3.263
C-S,CCS(=O)(=O)NC[S] + [CH3],3.286
C-N,CCS([NH])(=O)=O + [CH2]SC,3.528
C-H,CCS(=O)(=O)N[CH]SC + [H],3.984
C-C,[CH3] + [CH2]S(=O)(=O)NCSC,4.028
C-H,[CH2]SCNS(=O)(=O)CC + [H],4.129
C-H,C[CH]S(=O)(=O)NCSC + [H],4.338
N-H,CCS(=O)(=O)[N]CSC + [H],4.423
C-H,[CH2]CS(=O)(=O)NCSC + [H],4.428

CCS(=O)(=O)NC[N+](=O)[O-]

bond,radicals formed,enthalpy of homolysis (eV)
C-N,[CH2]NS(=O)(=O)CC + O=[N+][O-],2.484
N-S,CC[S](=O)=O + [NH]C[N+](=O)[O-],3.216
C-S,[CH2]C + O=[N+]([O-])CN[S](=O)=O,3.331
C-N,CCS([NH])(=O)=O + [CH2][N+](=O)[O-],3.874
C-H,CCS(=O)(=O)N[CH][N+](=O)[O-] + [H],3.921
C-C,[CH3] + [CH2]S(=O)(=O)NC[N+](=O)[O-],4.059
C-H,C[CH]S(=O)(=O)NC[N+](=O)[O-] + [H],4.322
C-H,[CH2]CS(=O)(=O)NC[N+](=O)[O-] + [H],4.397
N-H,CCS(=O)(=O)[N]C[N+](=O)[O-] + [H],4.590